## Bond strengths (calculated, isolated molecules, 298.15 K, ±2 kJ/mol)

### O=C(O)Cc1cc[nH]n1

bond	radicals formed	bond dissociation enthalpy (kJ/mol)
C-C	O=[C]O + [CH2]c1cc[nH]n1	343
C-H	O=C(O)[CH]c1cc[nH]n1 + [H]	359
C-C	[CH2]C(=O)O + [c]1cc[nH]n1	436
N-H	O=C(O)CC1=N[N]C=C1 + [H]	447
C-O	O=[C]Cc1cc[nH]n1 + [OH]	456
O-H	[O]C(=O)Cc1cc[nH]n1 + [H]	457
C-H	O=C(O)Cc1c[c][nH]n1 + [H]	500
C-H	O=C(O)Cc1[c]c[nH]n1 + [H]	506

### O=C(O)Cc1ccn[nH]1

bond	radicals formed	bond dissociation enthalpy (kJ/mol)
C-H	O=C(O)[CH]c1ccn[nH]1 + [H]	337
C-C	O=[C]O + [CH2]c1ccn[nH]1	338
C-C	[CH2]C(=O)O + [c]1ccn[nH]1	448
N-H	O=C(O)CC1=CC=N[N]1 + [H]	449
C-O	O=[C]Cc1ccn[nH]1 + [OH]	462
O-H	[O]C(=O)Cc1ccn[nH]1 + [H]	466
C-H	O=C(O)Cc1c[c]n[nH]1 + [H]	491
C-H	O=C(O)Cc1[c]cn[nH]1 + [H]	504

### O=C(O)c1cc(-c2ccccc2)[nH]n1

bond	radicals formed	bond dissociation enthalpy (kJ/mol)
N-H	O=C(O)C1=N[N]C(c2ccccc2)=C1 + [H]	429
C-O	O=[C]c1cc(-c2ccccc2)[nH]n1 + [OH]	459
O-H	[O]C(=O)c1cc(-c2ccccc2)[nH]n1 + [H]	463
C-C	O=[C]O + [c]1cc(-c2ccccc2)[nH]n1	464
C-H	O=C(O)c1cc(-c2[c]cccc2)[nH]n1 + [H]	468
C-H	O=C(O)c1cc(-c2c[c]ccc2)[nH]n1 + [H]	473
C-H	O=C(O)c1cc(-c2cc[c]cc2)[nH]n1 + [H]	474
C-H	O=C(O)c1[c]c(-c2ccccc2)[nH]n1 + [H]	512
C-C	O=C(O)c1c[c][nH]n1 + [c]1ccccc1	530

### O=C(O)c1cc(-c2ccccc2)n[nH]1

bond	radicals formed	bond dissociation enthalpy (kJ/mol)
N-H	O=C(O)C1=CC(c2ccccc2)=N[N]1 + [H]	436
C-O	O=[C]c1cc(-c2ccccc2)n[nH]1 + [OH]	463
O-H	[O]C(=O)c1cc(-c2ccccc2)n[nH]1 + [H]	469
C-H	O=C(O)c1cc(-c2c[c]ccc2)n[nH]1 + [H]	471
C-H	O=C(O)c1cc(-c2cc[c]cc2)n[nH]1 + [H]	473
C-H	O=C(O)c1cc(-c2[c]cccc2)n[nH]1 + [H]	474
C-C	O=[C]O + [c]1cc(-c2ccccc2)n[nH]1	477
C-H	O=C(O)c1[c]c(-c2ccccc2)n[nH]1 + [H]	506
C-C	O=C(O)c1c[c]n[nH]1 + [c]1ccccc1	522

### O=C(O)c1cc(C2CC2)[nH]n1

bond	radicals formed	bond dissociation enthalpy (kJ/mol)
C-H	O=C(O)c1cc([C]2CC2)[nH]n1 + [H]	412
N-H	O=C(O)C1=N[N]C(C2CC2)=C1 + [H]	433
C-H	O=C(O)c1cc(C2[CH]C2)[nH]n1 + [H]	454
C-O	O=[C]c1cc(C2CC2)[nH]n1 + [OH]	458
O-H	[O]C(=O)c1cc(C2CC2)[nH]n1 + [H]	462
C-C	O=[C]O + [c]1cc(C2CC2)[nH]n1	464
C-C	O=C(O)c1c[c][nH]n1 + [CH]1CC1	507
C-H	O=C(O)c1[c]c(C2CC2)[nH]n1 + [H]	511

### O=C(O)c1cc(F)n[nH]1

bond	radicals formed	bond dissociation enthalpy (kJ/mol)
N-H	O=C(O)C1=CC(F)=N[N]1 + [H]	457
C-O	O=[C]c1cc(F)n[nH]1 + [OH]	464
O-H	[O]C(=O)c1cc(F)n[nH]1 + [H]	472
C-C	O=[C]O + Fc1c[c][nH]n1	474
C-H	O=C(O)c1[c]c(F)n[nH]1 + [H]	515
C-F	O=C(O)c1c[c]n[nH]1 + [F]	542

### O=C(O)c1cc(O)[nH]n1

bond	radicals formed	bond dissociation enthalpy (kJ/mol)
O-H	[O]c1cc(C(=O)O)n[nH]1 + [H]	334
N-H	O=C(O)C1=N[N]C(O)=C1 + [H]	406
C-O	O=[C]c1cc(O)[nH]n1 + [OH]	460
C-C	O=[C]O + Oc1c[c]n[nH]1	463
O-H	[O]C(=O)c1cc(O)[nH]n1 + [H]	465
C-O	O=C(O)c1c[c][nH]n1 + [OH]	490
C-H	O=C(O)c1[c]c(O)[nH]n1 + [H]	515

### O=C(O)c1cc(O)n[nH]1

bond	radicals formed	bond dissociation enthalpy (kJ/mol)
O-H	[O]c1cc(C(=O)O)[nH]n1 + [H]	374
N-H	O=C(O)C1=CC(O)=N[N]1 + [H]	428
C-O	O=[C]c1cc(O)n[nH]1 + [OH]	463
O-H	[O]C(=O)c1cc(O)n[nH]1 + [H]	470
C-C	O=[C]O + Oc1c[c][nH]n1	475
C-O	O=C(O)c1c[c]n[nH]1 + [OH]	493
C-H	O=C(O)c1[c]c(O)n[nH]1 + [H]	514